# Electron affinities of radicals, calculated (isolated molecules, 298.15 K, ±0.5 kcal/mol)

radical	anion	electron affinity (kcal/mol)
[CH2]S(=O)(=O)C1CCN(F)C1	[CH2-]S(=O)(=O)C1CCN(F)C1	58.8
CS(=O)(=O)[C]1CCN(F)C1	CS(=O)(=O)[C-]1CCN(F)C1	49.7
[CH2]S(=O)(=O)N1CCC(C#N)C1	[CH2-]S(=O)(=O)N1CCC(C#N)C1	59.7
CS(=O)(=O)N1CC[C](C#N)C1	CS(=O)(=O)N1CC[C-](C#N)C1	47.8
[CH2]S(=O)(=O)N1CCC(C(=O)O)C1	[CH2-]S(=O)(=O)N1CCC(C(=O)O)C1	53.8
CS(=O)(=O)N1CC[C](C(=O)O)C1	CS(=O)(=O)N1CC[C-](C(=O)O)C1	52.5
CS(=O)(=O)N1CCC(C([O])=O)C1	CS(=O)(=O)N1CCC(C(=O)[O-])C1	95.6